# Weakest bonds (computed, isolated molecules, 298.15 K, ±0.5 kcal/mol)

molecule	weakest bond	bond dissociation enthalpy (kcal/mol)
CSCC(=O)OO[N+](=O)[O-]	O-O	27.1
CS(=O)(=O)Cc1cccc(OO)c1	O-O	23.6
COOC(=O)CCCO	O-O	37.6
CN(CO)[N+](=O)[O-]	N-N	48.8
O=C(O)CCCC(=O)OO	O-O	45.5
OOC1CCCC(C(F)(F)F)C1	O-O	45.3
O=C(OO)c1cccc(C[N+](=O)[O-])c1	O-O	45.6